# Computed tautomeric equilibria (isolated molecules, 298.15 K, ±1.2 to 3 kJ/mol)

{"tautomer_a": "CC(=O)NC(=O)C(O)OCN(C)C", "tautomer_b": "CC(=O)NC(O)C(=O)OCN(C)C", "delta_h_a_to_b_kj_per_mol": -26.8, "delta_g_a_to_b_kj_per_mol": -31.6}
{"tautomer_a": "CC(O)=NC(O)C(=O)OCN(C)C", "tautomer_b": "CC(=O)NC(O)C(=O)OCN(C)C", "delta_h_a_to_b_kj_per_mol": -53.8, "delta_g_a_to_b_kj_per_mol": -56.1}
{"tautomer_a": "C=C(O)NC(O)C(=O)OCN(C)C", "tautomer_b": "CC(=O)NC(O)C(=O)OCN(C)C", "delta_h_a_to_b_kj_per_mol": -107.5, "delta_g_a_to_b_kj_per_mol": -110.9}
{"tautomer_a": "CC(=O)N=C(O)C(O)OCN(C)C", "tautomer_b": "CC(=O)NC(O)C(=O)OCN(C)C", "delta_h_a_to_b_kj_per_mol": -73.6, "delta_g_a_to_b_kj_per_mol": -78.3}
{"tautomer_a": "CC(CCS(C)(=O)=O)=C(N)O", "tautomer_b": "CC(CCS(C)(=O)=O)C(N)=O", "delta_h_a_to_b_kj_per_mol": -91.0, "delta_g_a_to_b_kj_per_mol": -91.4}
{"tautomer_a": "CC(CCS(C)(=O)=O)C(=N)O", "tautomer_b": "CC(CCS(C)(=O)=O)C(N)=O", "delta_h_a_to_b_kj_per_mol": -63.6, "delta_g_a_to_b_kj_per_mol": -62.1}
{"tautomer_a": "C=C(O)C(C)(C)CS", "tautomer_b": "CC(=O)C(C)(C)CS", "delta_h_a_to_b_kj_per_mol": -47.9, "delta_g_a_to_b_kj_per_mol": -48.8}
{"tautomer_a": "N=C(O)c1cccnc1-c1ccccc1", "tautomer_b": "NC(=O)c1cccnc1-c1ccccc1", "delta_h_a_to_b_kj_per_mol": -51.0, "delta_g_a_to_b_kj_per_mol": -52.2}
{"tautomer_a": "SC1=CC(=C2CC2)CC=C1", "tautomer_b": "Sc1cccc(C2CC2)c1", "delta_h_a_to_b_kj_per_mol": -160.9, "delta_g_a_to_b_kj_per_mol": -157.7}
{"tautomer_a": "SC1=CC=CC(=C2CC2)C1", "tautomer_b": "Sc1cccc(C2CC2)c1", "delta_h_a_to_b_kj_per_mol": -155.1, "delta_g_a_to_b_kj_per_mol": -152.7}
{"tautomer_a": "S=C1C=CCC(=C2CC2)C1", "tautomer_b": "Sc1cccc(C2CC2)c1", "delta_h_a_to_b_kj_per_mol": -159.4, "delta_g_a_to_b_kj_per_mol": -159.4}
{"tautomer_a": "S=C1C=CC=C(C2CC2)C1", "tautomer_b": "Sc1cccc(C2CC2)c1", "delta_h_a_to_b_kj_per_mol": -99.9, "delta_g_a_to_b_kj_per_mol": -99.7}
{"tautomer_a": "C=C(O)C=CNCCc1ccccc1", "tautomer_b": "CC(=O)CC=NCCc1ccccc1", "delta_h_a_to_b_kj_per_mol": -47.0, "delta_g_a_to_b_kj_per_mol": -49.5}
{"tautomer_a": "CC(=O)C=CNCCc1ccccc1", "tautomer_b": "CC(=O)CC=NCCc1ccccc1", "delta_h_a_to_b_kj_per_mol": 11.1, "delta_g_a_to_b_kj_per_mol": 12.1}
{"tautomer_a": "CC(O)=CC=NCCc1ccccc1", "tautomer_b": "CC(=O)CC=NCCc1ccccc1", "delta_h_a_to_b_kj_per_mol": -25.5, "delta_g_a_to_b_kj_per_mol": -26.5}
{"tautomer_a": "C=C(O)CC=NCCc1ccccc1", "tautomer_b": "CC(=O)CC=NCCc1ccccc1", "delta_h_a_to_b_kj_per_mol": -37.0, "delta_g_a_to_b_kj_per_mol": -41.0}
{"tautomer_a": "NCCOC(O)=NCCl", "tautomer_b": "NCCOC(=O)NCCl", "delta_h_a_to_b_kj_per_mol": -77.9, "delta_g_a_to_b_kj_per_mol": -77.4}
{"tautomer_a": "CC(C)=C(N)O", "tautomer_b": "CC(C)C(N)=O", "delta_h_a_to_b_kj_per_mol": -100.3, "delta_g_a_to_b_kj_per_mol": -99.5}
{"tautomer_a": "CC(C)C(=N)O", "tautomer_b": "CC(C)C(N)=O", "delta_h_a_to_b_kj_per_mol": -47.8, "delta_g_a_to_b_kj_per_mol": -50.8}
{"tautomer_a": "C=C(O)NCC(O)=NCBr", "tautomer_b": "CC(=O)NCC(=O)NCBr", "delta_h_a_to_b_kj_per_mol": -167.2, "delta_g_a_to_b_kj_per_mol": -170.1}
{"tautomer_a": "CC(O)=NC=C(O)NCBr", "tautomer_b": "CC(=O)NCC(=O)NCBr", "delta_h_a_to_b_kj_per_mol": -123.5, "delta_g_a_to_b_kj_per_mol": -123.5}
{"tautomer_a": "CC(O)=NCC(O)=NCBr", "tautomer_b": "CC(=O)NCC(=O)NCBr", "delta_h_a_to_b_kj_per_mol": -117.2, "delta_g_a_to_b_kj_per_mol": -121.1}
{"tautomer_a": "CC(=O)NCC(O)=NCBr", "tautomer_b": "CC(=O)NCC(=O)NCBr", "delta_h_a_to_b_kj_per_mol": -54.4, "delta_g_a_to_b_kj_per_mol": -55.5}
{"tautomer_a": "N#CC=C(O)C=CCC(F)(F)F", "tautomer_b": "N#CCC(=O)C=CCC(F)(F)F", "delta_h_a_to_b_kj_per_mol": -3.9, "delta_g_a_to_b_kj_per_mol": -5.4}
{"tautomer_a": "N#CC=C(O)CC=CC(F)(F)F", "tautomer_b": "N#CCC(=O)C=CCC(F)(F)F", "delta_h_a_to_b_kj_per_mol": -26.6, "delta_g_a_to_b_kj_per_mol": -27.6}
{"tautomer_a": "N#CCC(O)=CC=CC(F)(F)F", "tautomer_b": "N#CCC(=O)C=CCC(F)(F)F", "delta_h_a_to_b_kj_per_mol": -32.2, "delta_g_a_to_b_kj_per_mol": -32.0}
{"tautomer_a": "N#CCC(=O)CC=CC(F)(F)F", "tautomer_b": "N#CCC(=O)C=CCC(F)(F)F", "delta_h_a_to_b_kj_per_mol": -14.3, "delta_g_a_to_b_kj_per_mol": -14.2}
{"tautomer_a": "NC(C=[N+]([O-])O)CF", "tautomer_b": "NC(CF)C[N+](=O)[O-]", "delta_h_a_to_b_kj_per_mol": -50.6, "delta_g_a_to_b_kj_per_mol": -51.6}
{"tautomer_a": "O=c1ccc(C(F)(F)F)n[nH]1", "tautomer_b": "Oc1ccc(C(F)(F)F)nn1", "delta_h_a_to_b_kj_per_mol": 23.3, "delta_g_a_to_b_kj_per_mol": 24.0}